Reaction enthalpies from bond strengths (computed, isolated molecules, 298.15 K, bond dissociation enthalpies in kcal/mol, ±0.5 kcal/mol):

[N-]=[N+]=NC[N+](=O)[O-] + Br (hydrogen bromide) -> [N-]=[N+]=NCBr + O=[NH+][O-]: ΔH 6.0 kcal/mol
  broken: C-N in [N-]=[N+]=NC[N+](=O)[O-] 50.4, Br-H in Br (hydrogen bromide) 87.2
  formed: C-Br in [N-]=[N+]=NCBr 61.2, N-H in O=[NH+][O-] 70.4

CC(=O)CO + BrBr (bromine) -> CC(=O)Br + OCBr: ΔH -9.6 kcal/mol
  broken: C-C in CC(=O)CO 82.4, Br-Br in BrBr (bromine) 46.0
  formed: C-Br in CC(=O)Br 69.3, C-Br in OCBr 68.7

C#CN1CC1 + BrBr (bromine) -> BrN1CC1 + C#CBr (bromoacetylene): ΔH 15.6 kcal/mol
  broken: N-C in C#CN1CC1 110.6, Br-Br in BrBr (bromine) 46.0
  formed: N-Br in BrN1CC1 45.7, C-Br in C#CBr (bromoacetylene) 95.3

COC(C)(C)CC1CC1 + OO (hydrogen peroxide) -> OCC1CC1 (hydroxymethylcyclopropane) + COC(C)(C)O: ΔH -60.1 kcal/mol
  broken: C-C in COC(C)(C)CC1CC1 81.9, O-O in OO (hydrogen peroxide) 50.1
  formed: C-O in OCC1CC1 (hydroxymethylcyclopropane) 91.9, C-O in COC(C)(C)O 100.2

COC(CBr)OC + Cl (hydrogen chloride) -> COC(CCl)OC + Br (hydrogen bromide): ΔH 2.2 kcal/mol
  broken: C-Br in COC(CBr)OC 70.7, Cl-H in Cl (hydrogen chloride) 103.0
  formed: C-Cl in COC(CCl)OC 84.3, Br-H in Br (hydrogen bromide) 87.2

N#CC(N)CC1CCC1 + O (water) -> N#CO + NCCC1CCC1: ΔH 22.5 kcal/mol
  broken: C-C in N#CC(N)CC1CCC1 113.4, O-H in O (water) 118.6
  formed: C-O in N#CO 117.6, C-H in NCCC1CCC1 91.9

COCSCOC + [H][H] (hydrogen) -> COCSCO + C (methane): ΔH -23.0 kcal/mol
  broken: O-C in COCSCOC 83.2, H-H in [H][H] (hydrogen) 104.1
  formed: O-H in COCSCO 105.6, C-H in C (methane) 104.7